Calculated positions (Å), relaxed molecules. Atoms in no particular order

atom x y z
C1 0.772 -0.546 -0.748
O2 -0.378 -1.213 -1.008
H3 0.125 -2.347 -2.687
H4 -1.353 -2.778 -1.805
H5 -3.291 2.878 3.522
C6 -2.404 2.600 3.009
Br7 1.983 -0.363 -3.316
C8 2.033 -0.931 -1.449
H9 2.857 -0.402 -0.990
H10 2.215 -2.000 -1.469
N11 0.799 0.426 0.062
H12 0.225 -3.200 -1.120
H13 -1.187 1.098 -0.015
H14 -0.872 -0.085 1.239
C15 -0.448 0.778 0.722
H16 0.230 2.762 1.180
C17 -0.322 -2.458 -1.700
C18 -0.179 1.904 1.714
C19 -1.389 2.298 2.433
H20 0.582 1.580 2.424

Bonds of each atom but hydrogen, with their lengths:
C1: O2 1.355, C8 1.493, N11 1.266
O2: C1 1.355, C17 1.425
C6: H5 1.062, C19 1.205
Br7: C8 1.952
C8: C1 1.493, Br7 1.952, H9 1.081, H10 1.085
N11: C1 1.266, C15 1.454
C15: N11 1.454, H13 1.092, H14 1.092, C18 1.525
C17: O2 1.425, H3 1.089, H4 1.085, H12 1.089
C18: C15 1.525, H16 1.090, C19 1.462, H20 1.090
C19: C6 1.205, C18 1.462

Double bond: C1=N11
Triple bond: C6#C19

N11=C1 Z: C15 and O2 on the same side

SMILES: C#CCC/N=C(/CBr)OC

Atoms in the order of the SMILES: C6, C19, C18, C15, N11, C1, C8, Br7, O2, C17


atom x y z
H1 -2.034 0.982 0.489
H2 -0.374 0.796 0.985
O3 -0.863 3.277 0.457
H4 -1.118 -2.308 -1.097
H5 0.700 -0.937 -2.240
C6 -1.008 0.948 0.114
H7 2.609 -0.395 1.513
C8 1.677 -0.404 -0.376
H9 0.840 -1.746 2.627
H10 -1.025 -2.648 1.362
H11 -1.456 -0.025 -1.780
C12 0.508 -0.739 -1.196
C13 1.734 -0.675 0.943
H14 2.524 0.050 -0.873
O15 -0.305 2.528 -1.577
C16 -0.839 -0.138 -0.900
H17 -0.637 4.104 0.012
C18 -0.351 -1.939 0.900
C19 -0.680 2.299 -0.457
C20 0.701 -1.460 1.593
C21 -0.601 -1.570 -0.498

Bonds of each atom but hydrogen, with their lengths:
O3: H17 0.966, C19 1.351
C6: H1 1.093, H2 1.088, C16 1.495, C19 1.503
C8: C12 1.467, C13 1.348, H14 1.082
C12: H5 1.080, C8 1.467, C16 1.504, C21 1.552
C13: H7 1.081, C8 1.348, C20 1.451
O15: C19 1.203
C16: C6 1.495, H11 1.081, C12 1.504, C21 1.506
C18: H10 1.082, C20 1.348, C21 1.467
C19: O3 1.351, C6 1.503, O15 1.203
C20: H9 1.082, C13 1.451, C18 1.348
C21: H4 1.082, C12 1.552, C16 1.506, C18 1.467

Double bonds: C8=C13, O15=C19, C18=C20

SMILES: O=C(O)C[C@@H]1[C@@H]2C=CC=C[C@@H]21

Atoms in the order of the SMILES: O15, C19, O3, C6, C16, C21, C18, C20, C13, C8, C12


atom x y z
N1 -1.729 -4.550 2.703
C2 0.137 -0.797 -0.682
O3 1.820 1.531 0.166
H4 0.178 4.469 -0.674
H5 1.282 2.339 -1.576
C6 -0.831 -2.745 1.073
H7 -2.783 -2.184 0.375
H8 -1.031 4.419 0.622
C9 -0.172 3.911 0.192
S10 -0.723 2.265 -0.291
C11 -1.234 -1.036 -0.573
C12 -1.329 -3.744 1.974
H13 -0.018 0.438 -2.424
C14 0.662 0.282 -1.587
H15 1.632 -0.014 -1.986
H16 0.617 3.839 0.935
H17 2.082 -1.393 0.002
H18 1.225 -3.111 1.564
H19 -1.925 -0.459 -1.172
C20 0.542 -2.524 0.968
C21 -1.721 -2.002 0.295
C22 1.016 -1.557 0.093
H23 1.432 1.000 0.869
C24 0.870 1.621 -0.869

Bonds of each atom but hydrogen, with their lengths:
N1: C12 1.158
C2: C11 1.396, C14 1.503, C22 1.397
O3: H23 0.963, C24 1.408
C6: C12 1.435, C20 1.395, C21 1.396
C9: H4 1.088, H8 1.087, S10 1.802, H16 1.086
S10: C9 1.802, C24 1.813
C11: C2 1.396, H19 1.081, C21 1.387
C12: N1 1.158, C6 1.435
C14: C2 1.503, H13 1.090, H15 1.090, C24 1.534
C20: C6 1.395, H18 1.080, C22 1.388
C21: C6 1.396, H7 1.080, C11 1.387
C22: C2 1.397, H17 1.082, C20 1.388
C24: O3 1.408, H5 1.089, S10 1.813, C14 1.534

Triple bond: N1#C12
Aromatic bonds: C2:C11, C2:C22, C6:C20, C6:C21, C11:C21, C20:C22

C24 [C@@H]: H5, O3, C14 clockwise seen from S10

SMILES: CS[C@@H](O)Cc1ccc(C#N)cc1

Atoms in the order of the SMILES: C9, S10, C24, O3, C14, C2, C22, C20, C6, C12, N1, C21, C11